Calculated enthalpies of isomers (isolated molecules, 298.15 K)

**C13H17N7O (±0.9 kcal/mol)**

{"isomer": "NC(=O)c1nnn(CCC[C@H]2CNc3ncccc3C2)n1", "enthalpy_above_the_lowest_of_these_kcal_per_mol": 0.0}
{"isomer": "CN(C)CN(C)c1ncccc1C(=O)Nc1cnncn1", "enthalpy_above_the_lowest_of_these_kcal_per_mol": 24.6}

**C9H16N2O (±0.5 kcal/mol)**

{"isomer": "CC(=O)C[C@](N)(C#N)C(C)(C)C", "enthalpy_above_the_lowest_of_these_kcal_per_mol": 0.0}
{"isomer": "CC(=O)[C@](N)(C#N)CC(C)(C)C", "enthalpy_above_the_lowest_of_these_kcal_per_mol": 5.1}
{"isomer": "CC(=O)N/N=C/C=C/C(C)(C)C", "enthalpy_above_the_lowest_of_these_kcal_per_mol": 18.2}
{"isomer": "CC(=O)N/C=C\\N(C)CC1CC1", "enthalpy_above_the_lowest_of_these_kcal_per_mol": 28.9}
{"isomer": "CC(C)(C)C[C@](N)(C#N)[C@H]1CO1", "enthalpy_above_the_lowest_of_these_kcal_per_mol": 31.9}
{"isomer": "CN(C)[C@](O)(C#N)CC1CCC1", "enthalpy_above_the_lowest_of_these_kcal_per_mol": 35.8}

**C10H7ClF5N5O3 (±0.3 kcal/mol)**

{"isomer": "C[C@](O)(Cl)[C@H](c1ncon1)c1nnnc(OC(F)(F)F)c1C(F)F", "enthalpy_above_the_lowest_of_these_kcal_per_mol": 0.0}
{"isomer": "C[C@](O)(Cl)[C@@H](c1ncon1)c1nnnc(OC(F)(F)F)c1C(F)F", "enthalpy_above_the_lowest_of_these_kcal_per_mol": 2.1}

**C7H8O2 (±0.19 kcal/mol)**

{"isomer": "C#CC/C=C/OCC=O", "enthalpy_above_the_lowest_of_these_kcal_per_mol": 0.0}
{"isomer": "C#CC/C=C\\OCC=O", "enthalpy_above_the_lowest_of_these_kcal_per_mol": 1.6}

**C3H4N2 (±0.2 kcal/mol)**

{"isomer": "N#C/C=C\\N", "enthalpy_above_the_lowest_of_these_kcal_per_mol": 0.0}
{"isomer": "CC(=N)C#N", "enthalpy_above_the_lowest_of_these_kcal_per_mol": 4.3}
{"isomer": "N#CCC=N", "enthalpy_above_the_lowest_of_these_kcal_per_mol": 6.4}
{"isomer": "C/N=C/C#N", "enthalpy_above_the_lowest_of_these_kcal_per_mol": 14.1}
{"isomer": "C=NCC#N", "enthalpy_above_the_lowest_of_these_kcal_per_mol": 16.2}
{"isomer": "N#C[C@H]1CN1", "enthalpy_above_the_lowest_of_these_kcal_per_mol": 24.1}
{"isomer": "N#CN1CC1", "enthalpy_above_the_lowest_of_these_kcal_per_mol": 31.4}
{"isomer": "C#C/C=N\\N", "enthalpy_above_the_lowest_of_these_kcal_per_mol": 54.8}

**C7H10O2 (±0.19 kcal/mol)**

{"isomer": "C#CC/C=C\\OCOC", "enthalpy_above_the_lowest_of_these_kcal_per_mol": 0.0}
{"isomer": "C#CC/C=C/OCOC", "enthalpy_above_the_lowest_of_these_kcal_per_mol": 0.3}

**C15H20O2 (±0.3 kcal/mol)**

{"isomer": "CC(=O)OC/C=C/c1cccc(C(C)(C)C)c1", "enthalpy_above_the_lowest_of_these_kcal_per_mol": 0.0}
{"isomer": "CC(=O)OC/C=C\\c1cccc(C(C)(C)C)c1", "enthalpy_above_the_lowest_of_these_kcal_per_mol": 1.3}

**C12H16O3 (±0.2 kcal/mol)**

{"isomer": "C=C[C@H](OC/C=C\\COC)c1ccco1", "enthalpy_above_the_lowest_of_these_kcal_per_mol": 0.0}
{"isomer": "C=C[C@H](OC/C=C/COC)c1ccco1", "enthalpy_above_the_lowest_of_these_kcal_per_mol": 0.5}